## Isomers of C15H26BrN3O3Si, calculated (gas phase, 298.15 K, ±0.3 kcal/mol)

isomer,ΔH relative to the lowest isomer listed (kcal/mol)
C[C@]1(Br)[C@H](/C(=C/c2noc(O)n2)CN)CCC[C@@H]1[Si](C)(C)CO,0.0
C[C@]1(Br)[C@H](/C(=C\c2noc(O)n2)CN)CCC[C@H]1[Si](C)(C)CO,4.6
C[C@]1(Br)[C@H](/C(=C\c2noc(O)n2)CN)CCC[C@@H]1[Si](C)(C)CO,4.9
C[C@]1(Br)[C@H](/C(=C/c2noc(O)n2)CN)CCC[C@H]1[Si](C)(C)CO,3.3